# Isomers of C6H12O3 (calculated, gas phase, 298.15 K, machine-learned potential, ±0.19 kcal/mol)

isomer: enthalpy above the lowest of these (kcal/mol)
- OO[C@H]1CCC[C@@H](O)C1: 0.0
- OO[C@H]1CCC[C@H](O)C1: 0.8